# Computed conformers (gas phase, atoms numbered as in the SMILES, hydrogens last, from a machine-learned potential, ±0.1 kcal/mol)

## CCO[C@@]1([N+](=O)[O-])CC[C@H]2OCN[C@@]2(/C(=N\O/C=C\SC)OC)C1

conformer,shape,relative energy (kcal/mol)
1,C1-C2-O3-C4 167°; C2-O3-C4-N5 -65°; O3-C4-N5-O6 136°; N13-C14-C15-N16 -52°; C15-N16-O17-C18 166°; O3 on C4 equatorial; N5 on C4 axial; O11 on C10 axial; N13 on C14 equatorial; C15 on C14 axial,0.00
2,C1-C2-O3-C4 173°; C2-O3-C4-N5 -72°; O3-C4-N5-O6 -78°; N13-C14-C15-N16 -174°; C15-N16-O17-C18 -153°; O3 on C4 axial; N5 on C4 equatorial; O11 on C10 equatorial; N13 on C14 axial; C15 on C14 equatorial,1.07
3,C1-C2-O3-C4 172°; C2-O3-C4-N5 -70°; O3-C4-N5-O6 102°; N13-C14-C15-N16 50°; C15-N16-O17-C18 169°; O3 on C4 equatorial; N5 on C4 axial; O11 on C10 axial; N13 on C14 equatorial; C15 on C14 axial,2.43
4,C1-C2-O3-C4 163°; C2-O3-C4-N5 -80°; O3-C4-N5-O6 -176°; N13-C14-C15-N16 53°; C15-N16-O17-C18 -173°,2.58
5,C1-C2-O3-C4 115°; C2-O3-C4-N5 65°; O3-C4-N5-O6 15°; N13-C14-C15-N16 46°; C15-N16-O17-C18 -170°,3.84

## O=C(C[SiH3])CB(O)O

conformer,shape,relative energy (kcal/mol)
1,O1-C2-C3-Si4 95°; O1-C2-C5-B6 -35°; C2-C5-B6-O7 -158°; C5-B6-O7-H16 -178°; C5-B6-O8-H17 -2°; hydrogen bond O8-H···O1 1.90 Å,0.00
2,O1-C2-C3-Si4 98°; O1-C2-C5-B6 46°; C2-C5-B6-O7 -29°; C5-B6-O7-H16 2°; C5-B6-O8-H17 -2°; hydrogen bond O7-H···O1 1.94 Å,3.24
3,O1-C2-C3-Si4 105°; O1-C2-C5-B6 -79°; C2-C5-B6-O7 170°; C5-B6-O7-H16 179°; C5-B6-O8-H17 -180°,7.44
4,O1-C2-C3-Si4 -105°; O1-C2-C5-B6 83°; C2-C5-B6-O7 -180°; C5-B6-O7-H16 180°; C5-B6-O8-H17 -180°,7.45

## CSc1ccc2ccc(NC(C)=O)nc2c1

conformer,shape,relative energy (kcal/mol)
1,C1-S2-C3-C4 179°; C8-C9-N10-C11 0°; C9-N10-C11-C12 -178°,0.00
2,C1-S2-C3-C4 -179°; C8-C9-N10-C11 1°; C9-N10-C11-C12 -178°,0.01
3,C1-S2-C3-C4 56°; C8-C9-N10-C11 -1°; C9-N10-C11-C12 -177°,1.88
4,C1-S2-C3-C4 179°; C8-C9-N10-C11 176°; C9-N10-C11-C12 -2°,2.83
5,C1-S2-C3-C4 57°; C8-C9-N10-C11 -180°; C9-N10-C11-C12 -1°,4.81